Distorted molecules, calculated positions (nm), displacements from the relaxed shape (nm), forces (kJ/mol/nm, ±9) and work on the way back, half of force times distance (kJ/mol). Atoms in the order of the SMILES, hydrogens last

# CS[C@@H](C=O)/C=C\C=O

atom,x (nm),y (nm),z (nm),dx (nm),dy (nm),dz (nm),Fx (kJ/mol/nm),Fy (kJ/mol/nm),Fz (kJ/mol/nm),work (kJ/mol)
C1,-0.0678,0.2065,-0.0777,0.0000,0.0000,0.0000,13,6,-12,0.0
S2,0.0175,0.1604,0.0742,0.0000,0.0000,0.0000,7,3,-4,0.0
C3,-0.0311,-0.0158,0.0853,0.0000,0.0000,0.0000,-19,-1,13,0.0
C4,-0.1776,-0.0092,0.1216,0.0000,0.0000,0.0000,-50,-8,-17,0.0
O5,-0.2672,-0.0277,0.0427,0.0000,0.0000,0.0000,50,2,22,0.0
C6,-0.0048,-0.0943,-0.0390,0.0000,0.0000,0.0000,-32,76,102,0.0
C7,0.1132,-0.1465,-0.0754,0.0000,0.0000,0.0000,690,-181,2,0.0
C8,0.2372,-0.1320,0.0020,0.0000,0.0000,0.0000,4323,-2171,-1617,0.0
O9,0.3529,-0.1866,-0.0360,0.0104,-0.0052,-0.0034,-5279,2480,1710,36.8
H10,-0.1741,0.1845,-0.0711,0.0000,0.0000,0.0000,-13,-3,2,0.0
H11,-0.0239,0.1560,-0.1633,0.0000,0.0000,0.0000,-3,5,2,0.0
H12,-0.0539,0.3139,-0.0882,0.0000,0.0000,0.0000,6,-6,4,0.0
H13,0.0250,-0.0520,0.1715,0.0000,0.0000,0.0000,4,-11,-6,0.0
H14,-0.1977,0.0218,0.2254,0.0000,0.0000,0.0000,-1,3,-3,0.0
H15,-0.0911,-0.1082,-0.1028,0.0000,0.0000,0.0000,10,-14,-13,0.0
H16,0.1221,-0.2031,-0.1672,0.0000,0.0000,0.0000,-11,15,21,0.0
H17,0.2316,-0.0726,0.0946,0.0000,0.0000,0.0000,305,-197,-205,0.0

Sum of the work: 36.8 kJ/mol. Energy above the relaxed shape: 42.5 kJ/mol

# O=C(Cc1ccc(F)cc1)OP(=O)(O)O

atom,x (nm),y (nm),z (nm),dx (nm),dy (nm),dz (nm),Fx (kJ/mol/nm),Fy (kJ/mol/nm),Fz (kJ/mol/nm),work (kJ/mol)
O1,-0.2275,0.0600,0.1404,0.0000,0.0000,0.0000,15,6,-15,0.0
C2,-0.1229,0.1014,0.0969,0.0000,0.0000,0.0000,-18,4,2,0.0
C3,0.0109,0.0864,0.1634,0.0000,0.0000,0.0000,5,13,-2,0.0
C4,0.0934,-0.0152,0.0880,0.0000,0.0000,0.0000,1,-2,-3,0.0
C5,0.0813,-0.1508,0.1177,0.0000,0.0000,0.0000,249,60,-288,0.0
C6,0.1530,-0.2461,0.0463,0.0000,0.0000,0.0000,1169,-332,-1309,0.0
C7,0.2419,-0.2104,-0.0609,0.0056,-0.0073,-0.0056,-4272,5601,4257,44.3
F8,0.3058,-0.2943,-0.1249,0.0000,0.0000,0.0000,2523,-3302,-2515,0.0
C9,0.2506,-0.0694,-0.0877,0.0000,0.0000,0.0000,416,-1718,-270,0.0
C10,0.1782,0.0245,-0.0152,0.0000,0.0000,0.0000,9,-357,29,0.0
O11,-0.1122,0.1662,-0.0218,0.0000,0.0000,0.0000,-24,-6,-11,0.0
P12,-0.2297,0.1639,-0.1351,0.0000,0.0000,0.0000,25,-5,34,0.0
O13,-0.2000,0.2580,-0.2405,0.0000,0.0000,0.0000,-1,5,-9,0.0
O14,-0.3618,0.1846,-0.0558,0.0000,0.0000,0.0000,0,3,6,0.0
O15,-0.2341,0.0116,-0.1766,0.0000,0.0000,0.0000,-7,-8,-1,0.0
H16,-0.0065,0.0549,0.2659,0.0000,0.0000,0.0000,4,2,7,0.0
H17,0.0606,0.1833,0.1629,0.0000,0.0000,0.0000,-10,-5,4,0.0
H18,0.0152,-0.1825,0.1973,0.0000,0.0000,0.0000,4,-48,-3,0.0
H19,0.1450,-0.3514,0.0684,0.0000,0.0000,0.0000,-137,-95,169,0.0
H20,0.3172,-0.0403,-0.1676,0.0000,0.0000,0.0000,21,213,-48,0.0
H21,0.1875,0.1294,-0.0396,0.0000,0.0000,0.0000,25,-33,-29,0.0
H22,-0.3594,0.1344,0.0277,0.0000,0.0000,0.0000,3,-3,-7,0.0
H23,-0.1809,-0.0056,-0.2548,0.0000,0.0000,0.0000,1,9,0,0.0

Sum of the work: 44.3 kJ/mol. Energy above the relaxed shape: 41.4 kJ/mol